## Bonds broken and formed (calculated, isolated molecules, 298.15 K, bond dissociation enthalpies in kcal/mol, from a machine-learned potential, ±0.5 kcal/mol)

COCN(C)C(C)=O + CCl (chloromethane) -> C (methane) + CC(=O)N(C)COCCl
Broken: H-C in COCN(C)C(C)=O 96.4, C-Cl in CCl (chloromethane) 83.6
Formed: H-C in C (methane) 104.7, C-Cl in CC(=O)N(C)COCCl 84.0
ΔH = 180.0 - 188.7 = -8.7 kcal/mol

N#CCC(O)CS + S (hydrogen sulfide) -> N#CCS + OCCS
Broken: C-C in N#CCC(O)CS 79.5, S-H in S (hydrogen sulfide) 90.9
Formed: C-S in N#CCS 64.4, C-H in OCCS 94.2
ΔH = 170.4 - 158.6 = 11.8 kcal/mol

N#CCCC1CCC1 + CCl (chloromethane) -> CC#N (acetonitrile) + ClCCC1CCC1
Broken: C-C in N#CCCC1CCC1 121.7, C-Cl in CCl (chloromethane) 83.6
Formed: C-C in CC#N (acetonitrile) 122.3, C-Cl in ClCCC1CCC1 85.3
ΔH = 205.3 - 207.6 = -2.3 kcal/mol

CC(C)c1cncs1 + OO (hydrogen peroxide) -> O (water) + CC(C)(O)c1cncs1
Broken: H-C in CC(C)c1cncs1 84.1, O-O in OO (hydrogen peroxide) 50.1
Formed: H-O in O (water) 118.6, C-O in CC(C)(O)c1cncs1 81.8
ΔH = 134.2 - 200.4 = -66.2 kcal/mol